Effects of one substituent (computed, gas phase, 298.15 K, machine-learned potential, ±1.9 kJ/mol)

**Bond dissociation enthalpy**

substituent,molecule,product,bond dissociation enthalpy (kJ/mol)
isopropenyl,C=C(C)C1=NCCO1,C=C(C)C1=N[CH]CO1 + [H],341
acetyl,CC(=O)C1=NCCO1,CC(=O)C1=N[CH]CO1 + [H],344
vinyl,C=CC1=NCCO1,C=CC1=N[CH]CO1 + [H],346
4-cyanophenyl,N#Cc1ccc(C2=NCCO2)cc1,N#Cc1ccc(C2=N[CH]CO2)cc1 + [H],347
methoxycarbonyl,COC(=O)C1=NCCO1,COC(=O)C1=N[CH]CO1 + [H],347
4-pyridyl,c1cc(C2=NCCO2)ccn1,[CH]1COC(c2ccncc2)=N1 + [H],348
ethynyl,C#CC1=NCCO1,C#CC1=N[CH]CO1 + [H],349
cyano,N#CC1=NCCO1,N#CC1=N[CH]CO1 + [H],350
2-furyl,c1coc(C2=NCCO2)c1,[CH]1COC(c2ccco2)=N1 + [H],350
nitro,O=[N+]([O-])C1=NCCO1,O=[N+]([O-])C1=N[CH]CO1 + [H],351
phenyl,c1ccc(C2=NCCO2)cc1,[CH]1COC(c2ccccc2)=N1 + [H],351
4-fluorophenyl,Fc1ccc(C2=NCCO2)cc1,Fc1ccc(C2=N[CH]CO2)cc1 + [H],352
4-aminophenyl,Nc1ccc(C2=NCCO2)cc1,Nc1ccc(C2=N[CH]CO2)cc1 + [H],353
4-methoxyphenyl,COc1ccc(C2=NCCO2)cc1,COc1ccc(C2=N[CH]CO2)cc1 + [H],353
carboxy,O=C(O)C1=NCCO1,O=C(O)C1=N[CH]CO1 + [H],354
trimethylsilyl,C[Si](C)(C)C1=NCCO1,C[Si](C)(C)C1=N[CH]CO1 + [H],357
oxiranyl,C1COC(C2CO2)=N1,[CH]1COC(C2CO2)=N1 + [H],363
fluoromethyl,FCC1=NCCO1,FCC1=N[CH]CO1 + [H],363
difluoromethyl,FC(F)C1=NCCO1,FC(F)C1=N[CH]CO1 + [H],363
trifluoromethyl,FC(F)(F)C1=NCCO1,FC(F)(F)C1=N[CH]CO1 + [H],364
cyclobutyl,C1CC(C2=NCCO2)C1,[CH]1COC(C2CCC2)=N1 + [H],365
H,C1=NCCO1,[CH]1COC=N1 + [H],365
2-oxopropyl,CC(=O)CC1=NCCO1,CC(=O)CC1=N[CH]CO1 + [H],366
cyclopropyl,C1COC(C2CC2)=N1,[CH]1COC(C2CC2)=N1 + [H],366
tert-butyl,CC(C)(C)C1=NCCO1,CC(C)(C)C1=N[CH]CO1 + [H],367
isopropyl,CC(C)C1=NCCO1,CC(C)C1=N[CH]CO1 + [H],367
methyl,CC1=NCCO1,CC1=N[CH]CO1 + [H],367
allyl,C=CCC1=NCCO1,C=CCC1=N[CH]CO1 + [H],367
cyanomethyl,N#CCC1=NCCO1,N#CCC1=N[CH]CO1 + [H],368
methylthio,CSC1=NCCO1,CSC1=N[CH]CO1 + [H],368
mercapto,SC1=NCCO1,SC1=N[CH]CO1 + [H],368
aminomethyl,NCC1=NCCO1,NCC1=N[CH]CO1 + [H],369
dimethylamino,CN(C)C1=NCCO1,CN(C)C1=N[CH]CO1 + [H],369
chloro,ClC1=NCCO1,ClC1=N[CH]CO1 + [H],369
hydroxymethyl,OCC1=NCCO1,OCC1=N[CH]CO1 + [H],371
acetamido,CC(=O)NC1=NCCO1,CC(=O)NC1=N[CH]CO1 + [H],373
acetoxy,CC(=O)OC1=NCCO1,CC(=O)OC1=N[CH]CO1 + [H],374
phenoxy,c1ccc(OC2=NCCO2)cc1,[CH]1COC(Oc2ccccc2)=N1 + [H],376
hydroxy,OC1=NCCO1,OC1=N[CH]CO1 + [H],377
trifluoromethoxy,FC(F)(F)OC1=NCCO1,FC(F)(F)OC1=N[CH]CO1 + [H],378

substituent,molecule,product,bond dissociation enthalpy (kJ/mol)
isopropyl,CC(C)COC(=O)c1cccc(CO)c1,CC(C)COC(=O)c1c[c]cc(CO)c1 + [H],472
tert-butyl,CC(C)(C)COC(=O)c1cccc(CO)c1,CC(C)(C)COC(=O)c1c[c]cc(CO)c1 + [H],472
phenyl,O=C(OCc1ccccc1)c1cccc(CO)c1,O=C(OCc1ccccc1)c1c[c]cc(CO)c1 + [H],472
dimethylamino,CN(C)COC(=O)c1cccc(CO)c1,CN(C)COC(=O)c1c[c]cc(CO)c1 + [H],472
cyclopropyl,O=C(OCC1CC1)c1cccc(CO)c1,O=C(OCC1CC1)c1c[c]cc(CO)c1 + [H],472
methyl,CCOC(=O)c1cccc(CO)c1,CCOC(=O)c1c[c]cc(CO)c1 + [H],472
ethyl,CCCOC(=O)c1cccc(CO)c1,CCCOC(=O)c1c[c]cc(CO)c1 + [H],472
vinyl,C=CCOC(=O)c1cccc(CO)c1,C=CCOC(=O)c1c[c]cc(CO)c1 + [H],472
H,COC(=O)c1cccc(CO)c1,COC(=O)c1c[c]cc(CO)c1 + [H],472
aminomethyl,NCCOC(=O)c1cccc(CO)c1,NCCOC(=O)c1c[c]cc(CO)c1 + [H],472
methylthio,CSCOC(=O)c1cccc(CO)c1,CSCOC(=O)c1c[c]cc(CO)c1 + [H],472
formyl,O=CCOC(=O)c1cccc(CO)c1,O=CCOC(=O)c1c[c]cc(CO)c1 + [H],472
acetyl,CC(=O)COC(=O)c1cccc(CO)c1,CC(=O)COC(=O)c1c[c]cc(CO)c1 + [H],472
mercapto,O=C(OCS)c1cccc(CO)c1,O=C(OCS)c1c[c]cc(CO)c1 + [H],472
methoxy,COCOC(=O)c1cccc(CO)c1,COCOC(=O)c1c[c]cc(CO)c1 + [H],472
ethynyl,C#CCOC(=O)c1cccc(CO)c1,C#CCOC(=O)c1c[c]cc(CO)c1 + [H],472
acetamido,CC(=O)NCOC(=O)c1cccc(CO)c1,CC(=O)NCOC(=O)c1c[c]cc(CO)c1 + [H],472
methoxycarbonyl,COC(=O)COC(=O)c1cccc(CO)c1,COC(=O)COC(=O)c1c[c]cc(CO)c1 + [H],472
carboxy,O=C(O)COC(=O)c1cccc(CO)c1,O=C(O)COC(=O)c1c[c]cc(CO)c1 + [H],473
hydroxymethyl,O=C(OCCO)c1cccc(CO)c1,O=C(OCCO)c1c[c]cc(CO)c1 + [H],473
amino,NCOC(=O)c1cccc(CO)c1,NCOC(=O)c1c[c]cc(CO)c1 + [H],473
hydroxy,O=C(OCO)c1cccc(CO)c1,O=C(OCO)c1c[c]cc(CO)c1 + [H],473
acetoxy,CC(=O)OCOC(=O)c1cccc(CO)c1,CC(=O)OCOC(=O)c1c[c]cc(CO)c1 + [H],473
bromo,O=C(OCBr)c1cccc(CO)c1,O=C(OCBr)c1c[c]cc(CO)c1 + [H],473
chloro,O=C(OCCl)c1cccc(CO)c1,O=C(OCCl)c1c[c]cc(CO)c1 + [H],473
trifluoromethyl,O=C(OCC(F)(F)F)c1cccc(CO)c1,O=C(OCC(F)(F)F)c1c[c]cc(CO)c1 + [H],473
nitro,O=C(OC[N+](=O)[O-])c1cccc(CO)c1,O=C(OC[N+](=O)[O-])c1c[c]cc(CO)c1 + [H],473
fluoro,O=C(OCF)c1cccc(CO)c1,O=C(OCF)c1c[c]cc(CO)c1 + [H],473
methylsulfonyl,CS(=O)(=O)COC(=O)c1cccc(CO)c1,CS(=O)(=O)COC(=O)c1c[c]cc(CO)c1 + [H],473
carbamoyl,NC(=O)COC(=O)c1cccc(CO)c1,NC(=O)COC(=O)c1c[c]cc(CO)c1 + [H],473
cyano,N#CCOC(=O)c1cccc(CO)c1,N#CCOC(=O)c1c[c]cc(CO)c1 + [H],474

**Proton affinity**

substituent,molecule,product,proton affinity (kJ/mol)
formyl,COC(=O)CC(=S)C=O,COC(=O)CC(=[SH+])C=O,795
H,COC(=O)CC=S,COC(=O)CC=[SH+],808
methoxycarbonyl,COC(=O)CC(=S)C(=O)OC,COC(=O)CC(=[SH+])C(=O)OC,824
ethynyl,C#CC(=S)CC(=O)OC,C#CC(=[SH+])CC(=O)OC,858
mercapto,COC(=O)CC(=S)S,COC(=O)CC(S)=[SH+],858
cyclobutyl,COC(=O)CC(=S)C1CCC1,COC(=O)CC(=[SH+])C1CCC1,864